Bond dissociation enthalpies (computed, isolated molecules, 298.15 K, ±2 kJ/mol):

**CS(=O)(=O)N1CCC(N)C1**

bond: radicals formed | bond dissociation enthalpy (kJ/mol)
N-S: C[S](=O)=O + NC1CC[N]C1 | 290.6
C-S: [CH3] (methyl radical) + NC1CCN([S](=O)=O)C1 | 301.3
C-N: CS(=O)(=O)N1C[CH]CC1 + [NH2] (amino radical) | 356.8
C-H: CS(=O)(=O)N1CC[C](N)C1 + [H] (hydrogen atom) | 383.4
C-H: CS(=O)(=O)N1[CH]CC(N)C1 + [H] (hydrogen atom) | 388.1
C-H: CS(=O)(=O)N1[CH]C(N)CC1 + [H] (hydrogen atom) | 390.0
C-H: CS(=O)(=O)N1C[CH]C(N)C1 + [H] (hydrogen atom) | 415.7
N-H: CS(=O)(=O)N1CCC([NH])C1 + [H] (hydrogen atom) | 424.1
C-H: [CH2]S(=O)(=O)N1CCC(N)C1 + [H] (hydrogen atom) | 433.1

**C=CCNC(=O)c1cccc(OC)c1**

C-O: C=CCNC(=O)c1cccc([O])c1 + [CH3] (methyl radical) | 276.1
C-H: C=C[CH]NC(=O)c1cccc(OC)c1 + [H] (hydrogen atom) | 330.0
C-N: [CH2]C=C (allyl radical) + COc1cccc(C([NH])=O)c1 | 332.7
C-C: [CH]=C (vinyl radical) + [CH2]NC(=O)c1cccc(OC)c1 | 389.8
C-N: C=CC[NH] + COc1cccc([C]=O)c1 | 403.8
C-H: [CH2]Oc1cccc(C(=O)NCC=C)c1 + [H] (hydrogen atom) | 410.5
C-C: C=CCN[C]=O + COc1c[c]ccc1 | 424.5
C-O: C=CCNC(=O)c1c[c]ccc1 + C[O] (methoxy radical) | 428.9
N-H: C=CC[N]C(=O)c1cccc(OC)c1 + [H] (hydrogen atom) | 444.3
C-H: C=[C]CNC(=O)c1cccc(OC)c1 + [H] (hydrogen atom) | 455.9
C-H: [CH]=CCNC(=O)c1cccc(OC)c1 + [H] (hydrogen atom) | 464.0
C-H: C=CCNC(=O)c1[c]ccc(OC)c1 + [H] (hydrogen atom) | 467.1
C-H: C=CCNC(=O)c1[c]c(OC)ccc1 + [H] (hydrogen atom) | 467.4
C-H: C=CCNC(=O)c1c[c]cc(OC)c1 + [H] (hydrogen atom) | 471.8
C-H: C=CCNC(=O)c1cc[c]c(OC)c1 + [H] (hydrogen atom) | 474.2

**CSc1cccc(C(=O)OCC#N)c1**

C-S: [CH3] (methyl radical) + N#CCOC(=O)c1cccc([S])c1 | 289.1
C-O: CSc1cccc(C([O])=O)c1 + [CH2]C#N | 320.7
C-S: C[S] + N#CCOC(=O)c1c[c]ccc1 | 364.3
C-H: CSc1cccc(C(=O)O[CH]C#N)c1 + [H] (hydrogen atom) | 377.2
C-H: [CH2]Sc1cccc(C(=O)OCC#N)c1 + [H] (hydrogen atom) | 396.1
C-O: CSc1cccc([C]=O)c1 + N#CC[O] | 421.2
C-C: CSc1c[c]ccc1 + N#CCO[C]=O | 460.1
C-H: CSc1c[c]cc(C(=O)OCC#N)c1 + [H] (hydrogen atom) | 473.6
C-H: CSc1[c]c(C(=O)OCC#N)ccc1 + [H] (hydrogen atom) | 474.0
C-H: CSc1[c]ccc(C(=O)OCC#N)c1 + [H] (hydrogen atom) | 475.0
C-C: [CH2]OC(=O)c1cccc(SC)c1 + [C]#N | 477.3
C-H: CSc1cc[c]c(C(=O)OCC#N)c1 + [H] (hydrogen atom) | 479.7

**CC(C)(C)C(N)C(=O)NCC1CO1**

C-C: C[C](C)C (tert-butyl radical) + N[CH]C(=O)NCC1CO1 | 291.7
C-N: CC(C)(C)[CH]C(=O)NCC1CO1 + [NH2] (amino radical) | 342.4
C-C: CC(C)(C)[CH]N + O=[C]NCC1CO1 | 342.9
C-C: [CH3] (methyl radical) + C[C](C)C(N)C(=O)NCC1CO1 | 357.2
C-H: CC(C)(C)[C](N)C(=O)NCC1CO1 + [H] (hydrogen atom) | 359.3
C-C: [CH2]NC(=O)C(N)C(C)(C)C + [CH]1CO1 | 375.1
C-H: CC(C)(C)C(N)C(=O)N[CH]C1CO1 + [H] (hydrogen atom) | 376.5
C-N: CC(C)(C)C(N)C([NH])=O + [CH2]C1CO1 | 399.3
C-N: CC(C)(C)C(N)[C]=O + [NH]CC1CO1 | 409.4
N-H: CC(C)(C)C([NH])C(=O)NCC1CO1 + [H] (hydrogen atom) | 418.8
C-H: [CH2]C(C)(C)C(N)C(=O)NCC1CO1 + [H] (hydrogen atom) | 424.6
C-H: CC(C)(C)C(N)C(=O)NC[C]1CO1 + [H] (hydrogen atom) | 432.1
C-H: CC(C)(C)C(N)C(=O)NCC1[CH]O1 + [H] (hydrogen atom) | 433.6
N-H: CC(C)(C)C(N)C(=O)[N]CC1CO1 + [H] (hydrogen atom) | 459.9

**CC(C)(C)CCc1cccc(C#N)c1**

C-C: [CH2]C(C)(C)C + [CH2]c1cccc(C#N)c1 | 325.9
C-C: [CH3] (methyl radical) + C[C](C)CCc1cccc(C#N)c1 | 361.2
C-C: C[C](C)C (tert-butyl radical) + [CH2]Cc1cccc(C#N)c1 | 362.9
C-H: CC(C)(C)C[CH]c1cccc(C#N)c1 + [H] (hydrogen atom) | 366.9
C-H: CC(C)(C)[CH]Cc1cccc(C#N)c1 + [H] (hydrogen atom) | 418.0
C-H: [CH2]C(C)(C)CCc1cccc(C#N)c1 + [H] (hydrogen atom) | 426.5
C-C: [CH2]CC(C)(C)C + N#Cc1c[c]ccc1 | 433.1
C-H: CC(C)(C)CCc1[c]ccc(C#N)c1 + [H] (hydrogen atom) | 472.6
C-H: CC(C)(C)CCc1c[c]cc(C#N)c1 + [H] (hydrogen atom) | 473.5
C-H: CC(C)(C)CCc1[c]c(C#N)ccc1 + [H] (hydrogen atom) | 478.4
C-H: CC(C)(C)CCc1cc[c]c(C#N)c1 + [H] (hydrogen atom) | 480.1
C-C: CC(C)(C)CCc1c[c]ccc1 + [C]#N | 560.6

**CC(=O)Nc1cnc(Cc2ccccc2)cn1**

C-H: CC(=O)Nc1cnc([CH]c2ccccc2)cn1 + [H] (hydrogen atom) | 338.7
C-N: C[C]=O (acetyl radical) + [NH]c1cnc(Cc2ccccc2)cn1 | 357.9
C-C: CC(=O)Nc1cn[c]cn1 + [CH2]c1ccccc1 (benzyl radical) | 371.4
C-C: [CH3] (methyl radical) + O=[C]Nc1cnc(Cc2ccccc2)cn1 | 372.8
C-C: [CH2]c1cnc(NC(C)=O)cn1 + [c]1ccccc1 (phenyl radical) | 380.8
C-H: [CH2]C(=O)Nc1cnc(Cc2ccccc2)cn1 + [H] (hydrogen atom) | 409.8
N-H: CC(=O)[N]c1cnc(Cc2ccccc2)cn1 + [H] (hydrogen atom) | 430.8
C-H: CC(=O)Nc1cnc(Cc2ccccc2)[c]n1 + [H] (hydrogen atom) | 450.4
C-H: CC(=O)Nc1[c]nc(Cc2ccccc2)cn1 + [H] (hydrogen atom) | 454.7
C-N: CC([NH])=O + [c]1cnc(Cc2ccccc2)cn1 | 460.6
C-H: CC(=O)Nc1cnc(Cc2[c]cccc2)cn1 + [H] (hydrogen atom) | 470.5
C-H: CC(=O)Nc1cnc(Cc2c[c]ccc2)cn1 + [H] (hydrogen atom) | 470.8
C-H: CC(=O)Nc1cnc(Cc2cc[c]cc2)cn1 + [H] (hydrogen atom) | 472.2

**CC(=O)C1CCCC1=O**

C-C: C[C]=O (acetyl radical) + O=C1[CH]CCC1 | 317.4
C-C: [CH3] (methyl radical) + O=[C]C1CCCC1=O | 365.7
C-H: CC(=O)[C]1CCCC1=O + [H] (hydrogen atom) | 366.4
C-H: CC(=O)C1CC[CH]C1=O + [H] (hydrogen atom) | 380.3
C-H: [CH2]C(=O)C1CCCC1=O + [H] (hydrogen atom) | 403.5
C-H: CC(=O)C1C[CH]CC1=O + [H] (hydrogen atom) | 414.1
C-H: CC(=O)C1[CH]CCC1=O + [H] (hydrogen atom) | 416.6